Reaction energies (computed, isolated molecules, 298.15 K, ±0.6 kcal/mol)

reaction                                                                                  type                                                   heat of reaction (kcal/mol)  Gibbs energy of reaction (kcal/mol)
COCC(O)(C#N)C=O + C (methane) → C=O (formaldehyde) + COCC(C)(O)C#N                        exchange of groups with methane                        5.1                          4.1
COCC(O)(C#N)C=O → COC=C(C#N)C=O + O (water)                                               loss of water                                          -0.7                         -11.6
COCC(O)(C#N)C=O + OO (hydrogen peroxide) → COCC(O)(C#N)C(=O)O + O (water)                 oxidation of the C(=O)-H group with hydrogen peroxide  -87.0                        -85.0
COCC(O)(C#N)C=O + O (water) → COCC(O)(C=O)C(N)=O                                          addition of water to the C≡N bond                      -26.4                        -14.6
C=CCOc1nnon1 + C=CC=C (1,3-butadiene) → C1=CCC(COc2nnon2)CC1                              Diels-Alder reaction with 1,3-butadiene                -41.7                        -26.9
C=CCOc1nnon1 + Cl (hydrogen chloride) → CC(Cl)COc1nnon1                                   addition of hydrogen chloride to the C=C bond          -17.5                        -6.9
C=CCOc1nnon1 + Cl (hydrogen chloride) → ClCCCOc1nnon1                                     addition of hydrogen chloride to the C=C bond          -16.6                        -5.7
C=CCOc1nnon1 + C (methane) → C=C (ethylene) + CCOc1nnon1                                  exchange of groups with methane                        2.8                          1.7
O=C(O)N1CCCCC1 + ClCl (chlorine) → O=C(O)N1CCC(Cl)CC1 + Cl (hydrogen chloride)            chlorination of a saturated carbon                     -31.4                        -30.6
O=C(O)N1CCCCC1 + CO (methanol) → COC(=O)N1CCCCC1 + O (water)                              esterification with methanol                           -3.9                         -2.6
O=C(O)N1CCCCC1 + ClCl (chlorine) → O=C(O)N1CCCCC1Cl + Cl (hydrogen chloride)              chlorination of a saturated carbon                     -32.9                        -32.1
O=C(O)N1CCCCC1 + CN (methylamine) → CNC(=O)N1CCCCC1 + O (water)                           condensation of the acid with methylamine              -2.5                         -1.4
CC1CCCC1S + ClCl (chlorine) → CC1CCCC1(S)Cl + Cl (hydrogen chloride)                      chlorination of a saturated carbon                     -30.7                        -29.4
CC1CCCC1S + ClCl (chlorine) → CC1(Cl)CCCC1S + Cl (hydrogen chloride)                      chlorination of a saturated carbon                     -33.8                        -32.3
NCc1nc[nH]n1 + ClCl (chlorine) → NCc1n[nH]c(Cl)n1 + Cl (hydrogen chloride)                chlorination of the aromatic ring                      -26.5                        -26.0
NCc1nc[nH]n1 + O[N+](=O)[O-] (nitric acid) → NCc1n[nH]c([N+](=O)[O-])n1 + O (water)       nitration of the aromatic ring with nitric acid        -22.3                        -21.0
NCc1nc[nH]n1 + ClCl (chlorine) → NC(Cl)c1nc[nH]n1 + Cl (hydrogen chloride)                chlorination of a saturated carbon                     -33.1                        -32.3
COCOP(OC)OC + ClCl (chlorine) → COP(OC)OCOCCl + Cl (hydrogen chloride)                    chlorination of a saturated carbon                     -30.5                        -29.2
COCOP(OC)OC + ClCl (chlorine) → COCOP(OC)OCCl + Cl (hydrogen chloride)                    chlorination of a saturated carbon                     -30.2                        -29.0
CCSCN(C)C + ClCl (chlorine) → CCSCN(C)CCl + Cl (hydrogen chloride)                        chlorination of a saturated carbon                     -34.5                        -34.0
CCSCN(C)C + ClCl (chlorine) → CN(C)CSCCCl + Cl (hydrogen chloride)                        chlorination of a saturated carbon                     -29.4                        -28.9
CCSCN(C)C + C (methane) → CC (ethane) + CSCN(C)C                                          exchange of groups with methane                        3.1                          2.3
CCSCN(C)C + OO (hydrogen peroxide) → CCS(=O)CN(C)C + O (water)                            oxidation of the sulfur atom with hydrogen peroxide    -51.1                        -49.8
COCSCCO + ClCl (chlorine) → OCCSCOCCl + Cl (hydrogen chloride)                            chlorination of a saturated carbon                     -31.0                        -30.4
COCSCCO → COCSCC=O + [H][H] (hydrogen)                                                    loss of hydrogen from the alcohol                      20.0                         10.4
COCSCCO → C=CSCOC + O (water)                                                             loss of water                                          11.3                         -1.0
COCSCCO + ClCl (chlorine) → COCSCC(O)Cl + Cl (hydrogen chloride)                          chlorination of a saturated carbon                     -31.5                        -30.4
CC(CCl)[N+](=O)[O-] + C (methane) → CC (ethane) + O=[N+]([O-])CCCl                        exchange of groups with methane                        6.4                          5.5
CC(CCl)[N+](=O)[O-] → C=C(C)[N+](=O)[O-] + Cl (hydrogen chloride)                         loss of hydrogen chloride                              13.4                         2.9
CC(CCl)[N+](=O)[O-] + ClCl (chlorine) → CC(C(Cl)Cl)[N+](=O)[O-] + Cl (hydrogen chloride)  chlorination of a saturated carbon                     -25.0                        -24.4
CC(CCl)[N+](=O)[O-] + 3 [H][H] (hydrogen) → CC(N)CCl + 2 O (water)                        reduction of the nitro group with hydrogen             -105.7                       -102.1
C[SiH2]c1ccco1 + ClCl (chlorine) → ClC[SiH2]c1ccco1 + Cl (hydrogen chloride)              chlorination of a saturated carbon                     -24.0                        -23.7
C[SiH2]c1ccco1 + O[N+](=O)[O-] (nitric acid) → C[SiH2]c1occc1[N+](=O)[O-] + O (water)     nitration of the aromatic ring with nitric acid        -29.1                        -27.3
C[SiH2]c1ccco1 + O[N+](=O)[O-] (nitric acid) → C[SiH2]c1ccc([N+](=O)[O-])o1 + O (water)   nitration of the aromatic ring with nitric acid        -25.6                        -24.2
C[SiH2]c1ccco1 + ClCl (chlorine) → C[SiH2]c1cc(Cl)co1 + Cl (hydrogen chloride)            chlorination of the aromatic ring                      -26.0                        -25.5
O=C1C=CC=CC1CF + ClCl (chlorine) → O=C1C=CC=CC1(Cl)CF + Cl (hydrogen chloride)            chlorination of a saturated carbon                     -26.8                        -26.0
O=C1C=CC=CC1CF + Cl (hydrogen chloride) → O=C1CC(Cl)C=CC1CF                               addition of hydrogen chloride to the C=C bond          -7.7                         3.1
O=C1C=CC=CC1CF + Br (hydrogen bromide) → O=C1C(Br)CC=CC1CF                                addition of hydrogen bromide to the C=C bond           -8.8                         2.1
O=C1C=CC=CC1CF + ClCl (chlorine) → O=C1C=CC=CC1C(F)Cl + Cl (hydrogen chloride)            chlorination of a saturated carbon                     -30.8                        -30.0
CC(C)C=CCN + Cl (hydrogen chloride) → CC(C)C(Cl)CCN                                       addition of hydrogen chloride to the C=C bond          -16.3                        -5.0
CC(C)C=CCN + ClCl (chlorine) → CC(C)(Cl)C=CCN + Cl (hydrogen chloride)                    chlorination of a saturated carbon                     -32.5                        -31.4
CC(C)C=CCN + ClCl (chlorine) → CC(C=CCN)CCl + Cl (hydrogen chloride)                      chlorination of a saturated carbon                     -28.5                        -27.9
CC(C)C=CCN + BrBr (bromine) → CC(C)C(Br)C(Br)CN                                           addition of bromine to the C=C bond                    -30.1                        -17.7